Calculated positions (bohr), relaxed positions (bohr), forces (hartree/bohr, ±0.00018) and work on the way back, half of force times distance (hartree), a distorted molecule. Atoms in the order of the SMILES, hydrogens last

CC#C[C@H]1CC[C@H](c2ccc(F)cc2)C1=O:

| atom | x (bohr) | y (bohr) | z (bohr) | x0 (bohr) | y0 (bohr) | z0 (bohr) | Fx (hartree/bohr) | Fy (hartree/bohr) | Fz (hartree/bohr) | work (hartree) |
| --- | --- | --- | --- | --- | --- | --- | --- | --- | --- | --- |
| C1 | 6.865 | -7.242 | -3.420 | 6.865 | -7.242 | -3.420 | -0.0322 | 0.0239 | 0.0056 | 0.0000 |
| C2 | 4.506 | -5.536 | -3.016 | 4.652 | -5.643 | -3.039 | 0.2402 | -0.1778 | -0.0402 | 0.0275 |
| C3 | 2.838 | -4.297 | -2.739 | 2.838 | -4.297 | -2.739 | -0.1994 | 0.1485 | 0.0336 | 0.0000 |
| C4 | 0.665 | -2.673 | -2.308 | 0.665 | -2.673 | -2.308 | -0.0003 | 0.0009 | 0.0003 | 0.0000 |
| C5 | -1.604 | -3.895 | -0.986 | -1.604 | -3.895 | -0.986 | 0.0011 | 0.0005 | 0.0006 | 0.0000 |
| C6 | -3.041 | -1.630 | 0.087 | -3.041 | -1.630 | 0.087 | -0.0001 | -0.0001 | 0.0000 | 0.0000 |
| C7 | -0.955 | 0.040 | 1.182 | -0.955 | 0.040 | 1.182 | -0.0003 | 0.0001 | 0.0002 | 0.0000 |
| C8 | -1.556 | 2.764 | 1.737 | -1.556 | 2.764 | 1.737 | 0.0003 | 0.0003 | 0.0003 | 0.0000 |
| C9 | 0.315 | 4.338 | 2.740 | 0.315 | 4.338 | 2.740 | -0.0006 | -0.0001 | -0.0003 | 0.0000 |
| C10 | -0.178 | 6.860 | 3.265 | -0.178 | 6.860 | 3.265 | 0.0007 | 0.0004 | 0.0002 | 0.0000 |
| C11 | -2.571 | 7.796 | 2.786 | -2.571 | 7.796 | 2.786 | -0.0005 | -0.0002 | 0.0000 | 0.0000 |
| F12 | -3.060 | 10.237 | 3.293 | -3.060 | 10.237 | 3.293 | 0.0000 | -0.0002 | 0.0000 | 0.0000 |
| C13 | -4.475 | 6.300 | 1.817 | -4.475 | 6.300 | 1.817 | 0.0004 | 0.0004 | 0.0001 | 0.0000 |
| C14 | -3.947 | 3.775 | 1.297 | -3.947 | 3.775 | 1.297 | 0.0002 | 0.0002 | 0.0000 | 0.0000 |
| C15 | 1.259 | -0.356 | -0.651 | 1.259 | -0.356 | -0.651 | -0.0008 | -0.0015 | -0.0009 | 0.0000 |
| O16 | 3.143 | 0.902 | -0.778 | 3.143 | 0.902 | -0.778 | 0.0006 | 0.0004 | 0.0001 | 0.0000 |
| H17 | 7.151 | -7.621 | -5.421 | 7.151 | -7.621 | -5.421 | -0.0025 | 0.0017 | 0.0006 | 0.0000 |
| H18 | 6.647 | -9.041 | -2.448 | 6.647 | -9.041 | -2.448 | -0.0026 | 0.0019 | 0.0004 | 0.0000 |
| H19 | 8.554 | -6.318 | -2.694 | 8.554 | -6.318 | -2.694 | -0.0029 | 0.0016 | 0.0003 | 0.0000 |
| H20 | 0.027 | -1.877 | -4.111 | 0.027 | -1.877 | -4.111 | -0.0001 | 0.0000 | 0.0002 | 0.0000 |
| H21 | -2.729 | -5.042 | -2.264 | -2.729 | -5.042 | -2.264 | -0.0004 | -0.0004 | -0.0003 | 0.0000 |
| H22 | -0.930 | -5.106 | 0.541 | -0.930 | -5.106 | 0.541 | -0.0002 | 0.0001 | -0.0003 | 0.0000 |
| H23 | -4.000 | -0.643 | -1.451 | -4.000 | -0.643 | -1.451 | 0.0000 | 0.0000 | 0.0001 | 0.0000 |
| H24 | -4.456 | -2.158 | 1.483 | -4.456 | -2.158 | 1.483 | 0.0001 | 0.0001 | 0.0000 | 0.0000 |
| H25 | -0.296 | -0.856 | 2.934 | -0.296 | -0.856 | 2.934 | 0.0001 | 0.0000 | 0.0000 | 0.0000 |
| H26 | 2.182 | 3.588 | 3.082 | 2.182 | 3.588 | 3.082 | 0.0001 | -0.0001 | 0.0000 | 0.0000 |
| H27 | 1.259 | 8.093 | 4.030 | 1.259 | 8.093 | 4.030 | -0.0004 | -0.0003 | -0.0002 | 0.0000 |
| H28 | -6.323 | 7.097 | 1.483 | -6.323 | 7.097 | 1.483 | -0.0001 | 0.0000 | 0.0000 | 0.0000 |
| H29 | -5.440 | 2.602 | 0.550 | -5.440 | 2.602 | 0.550 | -0.0003 | -0.0002 | -0.0001 | 0.0000 |

Sum of the work: 0.0275 hartree. Energy above the relaxed shape: 0.0258 hartree